Conformers of NC(=O)[C@@H]1COC(=O)[C@@H]1[N+](=O)[O-] (calculated, gas phase, atoms numbered as in the SMILES, hydrogens last, ±0.1 kcal/mol):

conformer	shape	energy above the lowest (kcal/mol)
1	H13-N1-C2-O3 166°; N1-C2-C4-C5 157°; C7-C9-N10-O11 -48°	0.00
2	H13-N1-C2-O3 -166°; N1-C2-C4-C5 45°; C7-C9-N10-O11 131°; hydrogen bond N1-H···O12 2.18 Å	1.09
3	H13-N1-C2-O3 -9°; N1-C2-C4-C5 -25°; C7-C9-N10-O11 101°	1.17
4	H13-N1-C2-O3 12°; N1-C2-C4-C5 -168°; C7-C9-N10-O11 153°	2.17
5	H13-N1-C2-O3 -14°; N1-C2-C4-C5 28°; C7-C9-N10-O11 -52°	3.11